**Conformers, computed (gas phase, atoms numbered as in the SMILES, hydrogens last, machine-learned potential, ±0.004 eV)**

O=C(Nc1ccccc1)Nc1nn[nH]n1:

conformer	shape	ΔE (eV)
1	O1-C2-N3-C4 0°; C2-N3-C4-C5 -180°; O1-C2-N10-C11 179°; C2-N10-C11-N12 1°; hydrogen bond N3-H···N12 1.93 Å	0.000
2	O1-C2-N3-C4 0°; C2-N3-C4-C5 0°; O1-C2-N10-C11 180°; C2-N10-C11-N12 -179°; hydrogen bond N3-H···N15 1.96 Å	0.035
3	O1-C2-N3-C4 -4°; C2-N3-C4-C5 2°; O1-C2-N10-C11 3°; C2-N10-C11-N12 145°	0.305

O=C(Nc1ccccc1)Nc1nncc2ccccc12:

conformer	shape	ΔE (eV)
1	O1-C2-N3-C4 0°; C2-N3-C4-C5 180°; O1-C2-N10-C11 -180°; C2-N10-C11-N12 0°; hydrogen bond N3-H···N12 1.84 Å	0.000
2	O1-C2-N3-C4 -1°; C2-N3-C4-C5 170°; O1-C2-N10-C11 11°; C2-N10-C11-N12 124°	0.287
3	O1-C2-N3-C4 -176°; C2-N3-C4-C5 -51°; O1-C2-N10-C11 14°; C2-N10-C11-N12 124°	0.302

O=C(Nc1ccccc1)OB(O)N(C(=O)O)c1ccccc1:

conformer	shape	ΔE (eV)
1	O1-C2-N3-C4 3°; C2-N3-C4-C5 -3°; O1-C2-O10-B11 -25°; C2-O10-B11-O12 122°; O10-B11-O12-H29 177°; hydrogen bond O12-H···O15 1.83 Å	0.000
2	O1-C2-N3-C4 0°; C2-N3-C4-C5 177°; O1-C2-O10-B11 0°; C2-O10-B11-O12 0°; O10-B11-O12-H29 0°; hydrogen bond O12-H···O1 1.86 Å	0.068
3	O1-C2-N3-C4 -4°; C2-N3-C4-C5 -174°; O1-C2-O10-B11 28°; C2-O10-B11-O12 -140°; O10-B11-O12-H29 8°	0.229
4	O1-C2-N3-C4 170°; C2-N3-C4-C5 -150°; O1-C2-O10-B11 -9°; C2-O10-B11-O12 -3°; O10-B11-O12-H29 5°; hydrogen bond O12-H···O1 1.81 Å	0.233